Calculated bond dissociation enthalpy by substituent (isolated molecules, 298.15 K, ±0.6 kcal/mol)

| substituent | molecule | product | bond dissociation enthalpy (kcal/mol) |
| --- | --- | --- | --- |
| ethynyl | C#CCNC(=O)CC#N | C#C[CH]NC(=O)CC#N + [H] | 82.7 |
| methoxycarbonyl | COC(=O)CNC(=O)CC#N | COC(=O)[CH]NC(=O)CC#N + [H] | 85.8 |
| nitro | N#CCC(=O)NC[N+](=O)[O-] | N#CCC(=O)N[CH][N+](=O)[O-] + [H] | 90.2 |
| acetamido | CC(=O)NCNC(=O)CC#N | CC(=O)N[CH]NC(=O)CC#N + [H] | 91.9 |
| mercapto | N#CCC(=O)NCS | N#CCC(=O)N[CH]S + [H] | 92.4 |
| aminomethyl | N#CCC(=O)NCCN | N#CCC(=O)N[CH]CN + [H] | 92.8 |
| methyl | CCNC(=O)CC#N | C[CH]NC(=O)CC#N + [H] | 93.2 |
| chloro | N#CCC(=O)NCCl | N#CCC(=O)N[CH]Cl + [H] | 95.1 |

| substituent | molecule | product | bond dissociation enthalpy (kcal/mol) |
| --- | --- | --- | --- |
| phenyl | CCc1cccnc1-c1ccccc1 | CCc1[c]ccnc1-c1ccccc1 + [H] | 111.4 |
| acetamido | CCc1cccnc1NC(C)=O | CCc1[c]ccnc1NC(C)=O + [H] | 111.5 |
| methylthio | CCc1cccnc1SC | CCc1[c]ccnc1SC + [H] | 111.6 |
| benzyl | CCc1cccnc1Cc1ccccc1 | CCc1[c]ccnc1Cc1ccccc1 + [H] | 111.7 |
| H | CCc1cccnc1 | CCc1[c]ccnc1 + [H] | 111.7 |
| acetyl | CCc1cccnc1C(C)=O | CCc1[c]ccnc1C(C)=O + [H] | 112.0 |
| formyl | CCc1cccnc1C=O | CCc1[c]ccnc1C=O + [H] | 112.3 |
| carboxy | CCc1cccnc1C(=O)O | CCc1[c]ccnc1C(=O)O + [H] | 112.6 |